Vibrations (computed, isolated molecules, harmonic)

O=CCC(O)CC=O, C5H8O3:

Harmonic vibrations (cm^-1): 76, 98, 149, 161, 205, 214, 328, 382, 442, 550, 653, 693, 735, 797, 877, 922, 976, 990, 1087, 1116, 1141, 1215, 1255, 1291, 1340, 1365, 1400, 1420, 1423, 1441, 1454, 1470, 1768, 1776, 2936, 2951, 3023, 3030, 3039, 3073, 3084, 3789
Zero-point energy: 335.7 kJ/mol
Entropy at 298.15 K (vibrations below 60 cm^-1 counted as 60): 382.0 J/(mol K)
Rotational constants (GHz): 3.661, 1.275, 1.039

C[C@]1(NC(=O)Nc2ccns2)SC[C@@H]2CCS[C@H]21, C11H15N3OS3:

Harmonic vibrations (cm^-1): 29, 38, 61, 84, 95, 113, 139, 148, 163, 201, 210, 260, 281, 302, 337, 349, 353, 392, 410, 454, 501, 531, 543, 552, 572, 595, 612, 644, 656, 685, 716, 720, 753, 778, 788, 796, 805, 851, 863, 906, 916, 922, 949, 980, 999, 1019, 1052, 1064, 1089, 1095, 1105, 1144, 1159, 1180, 1206, 1223, 1251, 1256, 1272, 1272, 1295, 1314, 1326, 1332, 1358, 1380, 1403, 1416, 1448, 1480, 1491, 1493, 1498, 1503, 1505, 1533, 1602, 1754, 3038, 3041, 3045, 3059, 3068, 3076, 3104, 3118, 3135, 3136, 3138, 3196, 3225, 3518, 3536
Zero-point energy: 681.9 kJ/mol
Entropy at 298.15 K (vibrations below 60 cm^-1 counted as 60): 554.9 J/(mol K)
Rotational constants (GHz): 0.789, 0.162, 0.147

C[C@]1(NC(=O)Nc2ccns2)SC[C@@H]2CCS[C@@H]21, C11H15N3OS3:

Harmonic vibrations (cm^-1): 27, 43, 61, 76, 99, 106, 134, 161, 180, 216, 228, 249, 279, 302, 338, 350, 373, 400, 426, 492, 513, 534, 554, 571, 602, 619, 630, 658, 675, 701, 714, 742, 765, 779, 790, 797, 805, 832, 862, 875, 917, 917, 942, 960, 965, 984, 1048, 1058, 1064, 1066, 1119, 1132, 1158, 1189, 1205, 1207, 1225, 1254, 1265, 1271, 1297, 1299, 1314, 1326, 1339, 1354, 1366, 1413, 1448, 1480, 1480, 1487, 1494, 1499, 1506, 1537, 1608, 1754, 3042, 3047, 3049, 3062, 3072, 3085, 3100, 3119, 3130, 3131, 3147, 3197, 3226, 3496, 3567
Zero-point energy: 681.7 kJ/mol
Entropy at 298.15 K (vibrations below 60 cm^-1 counted as 60): 551.4 J/(mol K)
Rotational constants (GHz): 0.966, 0.151, 0.146

N[C@H]1CO[C@H](CO)C1, C5H11NO2:

Harmonic vibrations (cm^-1): 59, 114, 145, 241, 270, 306, 398, 419, 439, 617, 666, 749, 851, 865, 880, 896, 946, 1000, 1013, 1030, 1062, 1101, 1138, 1161, 1196, 1207, 1241, 1265, 1300, 1350, 1370, 1373, 1392, 1403, 1419, 1437, 1489, 1508, 1522, 1660, 3012, 3024, 3035, 3040, 3067, 3078, 3103, 3123, 3500, 3586, 3810
Zero-point energy: 441.9 kJ/mol
Entropy at 298.15 K (vibrations below 60 cm^-1 counted as 60): 371.6 J/(mol K)
Rotational constants (GHz): 4.328, 1.387, 1.269